**Geometry and vibrations, computed (isolated molecules, Å, at the energy minimum)**

**CC(=O)NCN[C@H]1CCO[C@H]2C[C@H](NC(=O)c3nn[nH]n3)CC[C@H]12, C14H23N7O3**

Harmonic vibrations (cm^-1): 17, 26, 34, 36, 44, 48, 63, 76, 84, 101, 123, 148, 164, 188, 206, 219, 240, 263, 286, 323, 349, 359, 384, 404, 415, 436, 450, 465, 477, 496, 502, 514, 542, 584, 596, 608, 624, 642, 650, 692, 741, 771, 786, 816, 853, 866, 884, 890, 898, 924, 944, 986, 994, 998, 1022, 1034, 1054, 1059, 1060, 1074, 1080, 1097, 1113, 1126, 1129, 1138, 1146, 1158, 1165, 1178, 1182, 1200, 1204, 1220, 1238, 1264, 1270, 1273, 1281, 1297, 1306, 1317, 1326, 1330, 1345, 1349, 1354, 1367, 1377, 1387, 1395, 1400, 1405, 1409, 1412, 1419, 1424, 1467, 1478, 1483, 1487, 1491, 1493, 1496, 1508, 1510, 1519, 1521, 1550, 1587, 1746, 1758, 2930, 2945, 2989, 3021, 3024, 3034, 3036, 3049, 3056, 3057, 3072, 3085, 3101, 3109, 3110, 3116, 3134, 3152, 3156, 3531, 3611, 3649, 3654
Zero-point energy: 249.2 kcal/mol
Entropy at 298.15 K (vibrations below 60 cm^-1 counted as 60): 669.0 J/(mol K)
Rotational constants (GHz): 0.613, 0.081, 0.077

47
CC(=O)NCN[C@H]1CCO[C@H]2C[C@H](NC(=O)c3nn[nH]n3)CC[C@H]12 C14H23N7O3
H -0.87 3.24 2.29
H -2.11 2.68 0.24
H 1.35 -1.21 0.97
N 2.61 -3.98 -6.42
C 0.43 0.67 0.39
H 2.10 -0.50 -1.55
N 1.26 -1.35 -3.21
H 1.46 1.04 0.30
H 3.03 -4.64 -7.06
C 1.10 -0.68 -1.93
H 0.67 3.25 1.39
C -1.09 3.09 0.17
C -0.33 1.12 -0.86
H -0.22 2.30 4.16
N 1.34 -2.48 -5.74
O -0.43 2.52 -0.96
H -1.13 -0.45 4.66
H -4.03 -0.18 3.50
H -0.38 0.54 -2.92
H -0.68 -1.65 -1.24
H -1.15 4.15 -0.03
C 0.37 0.64 -2.13
H 0.80 -2.54 -0.88
H 0.95 0.03 2.76
O -2.61 2.19 3.79
N 0.64 0.99 2.80
H 0.67 -1.11 -3.99
N 3.00 -3.85 -5.17
O 2.95 -2.72 -2.52
H 0.76 1.01 4.85
C 0.03 1.25 4.08
H -3.30 -0.78 5.00
C -2.43 1.04 4.17
H -1.34 0.70 -0.80
C 0.44 -0.87 0.47
N 1.62 -3.18 -6.80
C 0.36 -1.54 -0.91
C -0.19 1.30 1.63
N -1.19 0.51 4.36
C 2.18 -2.89 -4.76
H 1.06 1.42 -2.45
H -1.20 0.88 1.74
H -4.35 0.66 5.01
C -3.59 0.11 4.45
C 2.18 -2.32 -3.38
C -0.33 2.80 1.45
H -0.41 -1.20 1.08

**CC(=O)NCN[C@H]1CCO[C@H]2C[C@H](NC(=O)c3nn[nH]n3)CC[C@@H]12, C14H23N7O3**

Harmonic vibrations (cm^-1): 11, 15, 24, 30, 37, 47, 58, 64, 89, 104, 128, 147, 180, 186, 212, 218, 270, 290, 298, 325, 336, 362, 365, 397, 412, 444, 449, 463, 472, 509, 524, 540, 570, 618, 621, 624, 637, 650, 688, 702, 740, 770, 796, 814, 829, 852, 865, 904, 905, 912, 949, 975, 994, 998, 1013, 1028, 1034, 1049, 1059, 1061, 1063, 1090, 1107, 1118, 1129, 1130, 1136, 1155, 1159, 1171, 1188, 1199, 1215, 1229, 1246, 1255, 1272, 1276, 1280, 1288, 1308, 1319, 1330, 1343, 1345, 1347, 1350, 1366, 1371, 1388, 1392, 1398, 1405, 1410, 1415, 1422, 1429, 1468, 1477, 1480, 1483, 1492, 1495, 1500, 1504, 1505, 1509, 1524, 1555, 1589, 1747, 1765, 2960, 2988, 3003, 3016, 3030, 3032, 3040, 3044, 3053, 3058, 3075, 3087, 3091, 3095, 3103, 3104, 3112, 3143, 3149, 3518, 3603, 3648, 3655
Zero-point energy: 249.3 kcal/mol
Entropy at 298.15 K (vibrations below 60 cm^-1 counted as 60): 665.8 J/(mol K)
Rotational constants (GHz): 0.702, 0.078, 0.076

47
CC(=O)NCN[C@H]1CCO[C@H]2C[C@H](NC(=O)c3nn[nH]n3)CC[C@@H]12 C14H23N7O3
H -0.94 -3.08 4.05
N 1.54 0.63 -7.48
H -4.63 0.61 3.62
H 1.67 -0.33 2.52
C 0.73 0.21 2.64
H 1.75 2.12 2.46
H 0.21 -1.56 -2.11
H 0.92 -0.25 -4.04
C 0.88 1.61 2.05
H -0.95 1.54 0.29
H 0.30 -2.42 2.31
H 0.79 -2.37 0.15
H -0.60 -1.39 4.46
C 2.07 1.31 -5.53
H -1.14 -0.86 -0.04
H 2.61 2.12 -8.38
C 0.95 -1.32 -0.10
C 1.31 0.28 -2.00
H -0.01 2.20 2.29
N -0.58 -1.92 2.37
H -4.84 -0.24 5.14
C 0.16 1.14 -1.50
C -4.44 -0.33 4.14
H 2.24 0.65 -1.57
C -0.05 0.99 -0.00
C 2.13 1.38 -4.04
H -0.76 0.83 -2.01
O -2.21 0.33 4.70
C -2.95 -0.53 4.23
C -1.08 -2.05 3.73
O 2.75 2.25 -3.46
H -4.95 -1.14 3.62
H 1.88 -1.00 0.38
N 1.44 0.38 -3.45
N 1.37 0.37 -6.21
C 1.11 -1.18 -1.61
H -1.33 -0.02 2.16
H 1.95 -1.77 -1.97
N 2.32 1.70 -7.51
C -0.40 -0.54 1.93
C -0.22 -0.48 0.41
N 2.68 2.17 -6.34
H 0.52 0.30 3.70
H -3.12 -2.33 3.29
O 1.07 1.57 0.65
H 0.35 2.18 -1.74
N -2.49 -1.73 3.79

**CC(=O)NCN[C@H]1CCO[C@H]2C[C@@H](NC(=O)c3nn[nH]n3)CC[C@H]12, C14H23N7O3**

Harmonic vibrations (cm^-1): 9, 17, 25, 32, 44, 53, 60, 66, 84, 94, 114, 154, 166, 194, 203, 243, 260, 277, 296, 308, 350, 356, 380, 388, 412, 426, 432, 448, 476, 481, 488, 502, 534, 567, 593, 598, 617, 632, 690, 693, 736, 778, 805, 814, 844, 856, 862, 896, 918, 926, 948, 986, 997, 1005, 1022, 1032, 1042, 1056, 1057, 1060, 1069, 1083, 1105, 1112, 1124, 1136, 1137, 1158, 1183, 1186, 1195, 1200, 1204, 1221, 1230, 1256, 1264, 1271, 1282, 1287, 1303, 1305, 1318, 1326, 1334, 1360, 1364, 1373, 1381, 1389, 1391, 1401, 1404, 1407, 1409, 1416, 1420, 1472, 1475, 1478, 1481, 1490, 1493, 1499, 1506, 1508, 1513, 1521, 1544, 1577, 1739, 1763, 2927, 2972, 2983, 3001, 3010, 3017, 3034, 3034, 3054, 3063, 3070, 3084, 3089, 3102, 3104, 3107, 3127, 3132, 3156, 3535, 3618, 3655, 3660
Zero-point energy: 248.7 kcal/mol
Entropy at 298.15 K (vibrations below 60 cm^-1 counted as 60): 670.4 J/(mol K)
Rotational constants (GHz): 0.859, 0.073, 0.070

47
CC(=O)NCN[C@H]1CCO[C@H]2C[C@@H](NC(=O)c3nn[nH]n3)CC[C@H]12 C14H23N7O3
H 1.48 0.74 -0.31
H 0.13 1.53 3.33
C 0.21 0.71 2.62
C -2.16 2.88 4.18
C 1.67 0.52 2.23
N 2.93 -4.55 -6.39
H -1.31 -0.68 -2.96
H -2.17 0.26 -0.79
H -0.37 1.94 0.96
H -2.29 0.51 2.54
H -0.77 1.15 -1.37
N -2.04 3.21 2.87
C -2.64 2.36 1.85
H -2.10 3.96 6.01
C -0.66 0.98 1.39
C -0.82 -0.91 -2.01
H -3.70 2.24 2.08
C 2.16 -3.25 -4.90
N 0.94 -2.10 -3.21
C -0.39 -0.09 0.34
H 1.52 -5.98 -6.00
O 2.82 -1.13 -4.06
C 0.68 -1.05 -2.23
H -0.56 3.25 5.53
H -1.49 4.00 2.61
H 2.07 1.45 1.81
H 1.07 -0.13 -2.67
C 1.11 -0.23 0.09
H 0.39 -2.94 -3.20
H -2.55 2.89 0.90
N 1.36 -4.31 -4.83
H -0.73 -1.05 0.74
H 2.27 0.23 3.09
H -1.13 4.72 4.73
H 2.48 -1.38 -1.10
H -1.23 -1.86 -1.65
C -1.11 0.18 -0.98
O -2.78 1.90 4.54
C -1.44 3.78 5.16
N 1.88 -5.07 -5.77
C 1.41 -1.32 -0.92
O 1.82 -0.52 1.28
N -2.08 1.04 1.71
N 3.12 -3.39 -5.84
C 2.02 -2.05 -4.02
H -0.14 -0.20 3.11
H 1.08 -2.28 -0.50

**CC(=O)NCN[C@H]1CCO[C@@H]2C[C@H](NC(=O)c3nn[nH]n3)CC[C@H]21, C14H23N7O3**

Harmonic vibrations (cm^-1): 18, 24, 28, 37, 40, 54, 66, 71, 84, 103, 139, 162, 177, 196, 210, 233, 256, 276, 291, 298, 323, 373, 379, 397, 425, 441, 454, 470, 474, 507, 513, 527, 540, 595, 611, 624, 625, 636, 691, 709, 740, 764, 786, 815, 837, 862, 876, 889, 914, 919, 926, 970, 1002, 1013, 1020, 1035, 1050, 1059, 1060, 1061, 1069, 1096, 1113, 1123, 1126, 1129, 1137, 1156, 1163, 1170, 1186, 1198, 1200, 1233, 1243, 1265, 1272, 1274, 1280, 1283, 1304, 1319, 1324, 1330, 1342, 1354, 1361, 1376, 1379, 1386, 1390, 1402, 1405, 1409, 1416, 1424, 1437, 1468, 1480, 1490, 1492, 1495, 1495, 1503, 1505, 1507, 1516, 1523, 1558, 1589, 1743, 1760, 2944, 2974, 3008, 3011, 3018, 3024, 3026, 3044, 3051, 3052, 3056, 3068, 3093, 3094, 3099, 3104, 3108, 3141, 3147, 3564, 3607, 3651, 3655
Zero-point energy: 249.3 kcal/mol
Entropy at 298.15 K (vibrations below 60 cm^-1 counted as 60): 664.2 J/(mol K)
Rotational constants (GHz): 0.844, 0.074, 0.072

47
CC(=O)NCN[C@H]1CCO[C@@H]2C[C@H](NC(=O)c3nn[nH]n3)CC[C@H]21 C14H23N7O3
H 0.55 4.17 0.59
H 0.76 -5.92 2.35
H -2.12 0.42 -1.75
H 1.07 -4.36 -0.50
N 0.09 -4.54 -0.37
N 1.07 6.41 0.31
C 0.47 2.31 -0.47
H -0.74 -3.94 -2.17
H 1.25 1.93 -1.14
H -1.84 0.35 0.72
C -0.29 -5.43 0.58
H 1.04 -0.35 0.11
C -1.43 -1.61 0.03
H -2.48 -1.72 -0.27
H 0.19 -2.17 3.04
H -0.62 -1.83 -1.82
H 0.89 -2.32 1.41
O -1.46 -5.64 0.85
C 0.83 -6.15 1.29
C -1.09 -0.11 0.07
H 0.68 -7.22 1.17
H -0.18 2.03 1.56
N 1.34 7.68 0.28
C 1.18 4.50 -1.31
O 1.41 4.10 -2.44
H -2.03 -1.72 2.07
C 0.56 1.60 0.87
C 0.27 0.12 0.73
N 1.80 6.87 -1.74
H -1.43 -3.25 1.45
H 1.81 -5.88 0.92
N -0.55 -2.30 -0.93
C 1.36 5.93 -0.92
O 0.32 -0.43 2.03
C 0.10 -1.84 2.00
C -0.88 2.08 -1.13
H -0.90 2.58 -2.10
H 2.05 8.84 -1.24
C -1.26 -2.18 1.44
C -1.15 0.59 -1.28
H -1.83 -4.00 -0.78
N 1.77 7.92 -0.94
H 1.54 1.74 1.32
N 0.74 3.73 -0.29
C -0.83 -3.71 -1.11
H -0.39 0.17 -1.96
H -1.66 2.53 -0.51

**CC(=O)NCNc1nsc([N+](=O)[O-])n1, C5H7N5O3S**

Harmonic vibrations (cm^-1): 29, 38, 46, 60, 66, 112, 137, 185, 207, 279, 311, 341, 396, 442, 450, 499, 505, 544, 582, 623, 646, 706, 748, 749, 762, 834, 854, 891, 981, 1013, 1060, 1093, 1117, 1154, 1170, 1267, 1290, 1363, 1375, 1406, 1418, 1467, 1473, 1479, 1495, 1539, 1567, 1596, 1614, 1746, 3059, 3111, 3139, 3158, 3171, 3617, 3655
Zero-point energy: 92.4 kcal/mol
Entropy at 298.15 K (vibrations below 60 cm^-1 counted as 60): 497.9 J/(mol K)
Rotational constants (GHz): 1.337, 0.292, 0.280

21
CC(=O)NCNc1nsc([N+](=O)[O-])n1 C5H7N5O3S
C 1.18 -2.05 1.99
C -0.41 -0.31 -1.88
O 3.20 -2.14 3.09
N 1.63 -1.44 0.95
S -0.48 -2.41 1.98
N 2.02 -2.42 3.13
H -1.94 0.54 -0.69
O 0.44 2.25 -1.78
N -0.64 -1.71 0.50
C -0.63 2.02 -1.25
H -1.06 -1.17 -2.00
O 1.43 -2.99 4.04
H -1.89 3.72 -1.32
N -1.18 0.77 -1.30
C 0.55 -1.28 0.11
H -2.24 2.66 0.05
C -1.45 3.07 -0.56
H -0.78 3.68 0.05
H -0.05 0.01 -2.85
N 0.74 -0.71 -1.11
H 1.55 -0.10 -1.17